Computed electron affinities of radicals (gas phase, 298.15 K, ±0.5 kcal/mol)

radical	anion	electron affinity (kcal/mol)
[C]#CC1CCC=C1CCl	[C-]#CC1CCC=C1CCl	73.5